**Conformers, calculated (isolated molecules, atoms numbered as in the SMILES, hydrogens last, ±0.4 kJ/mol)**

C[S@@](=O)[C@@H](O)/C=C/C1CC1:

conformer: shape, ΔE (kJ/mol)
1: C1-S2-C4-O5 -70°; S2-C4-O5-H15 -37°; S2-C4-C6-C7 -117°; C6-C7-C8-C9 88°; hydrogen bond O5-H···O3 2.01 Å, 0.00
2: C1-S2-C4-O5 -71°; S2-C4-O5-H15 -36°; S2-C4-C6-C7 95°; C6-C7-C8-C9 86°; hydrogen bond O5-H···O3 2.01 Å, 0.19
3: C1-S2-C4-O5 -71°; S2-C4-O5-H15 -36°; S2-C4-C6-C7 96°; C6-C7-C8-C9 -17°; hydrogen bond O5-H···O3 2.01 Å, 0.32
4: C1-S2-C4-O5 -70°; S2-C4-O5-H15 -37°; S2-C4-C6-C7 -116°; C6-C7-C8-C9 32°; hydrogen bond O5-H···O3 2.01 Å, 1.78

C[S@@](=O)[C@@H](O)/C=C\C1CC1:

1: C1-S2-C4-O5 -70°; S2-C4-O5-H15 -37°; S2-C4-C6-C7 82°; C6-C7-C8-C9 146°; hydrogen bond O5-H···O3 2.04 Å, 0.00
2: C1-S2-C4-O5 -70°; S2-C4-O5-H15 -37°; S2-C4-C6-C7 -106°; C6-C7-C8-C9 142°; hydrogen bond O5-H···O3 1.99 Å, 4.25
3: C1-S2-C4-O5 -69°; S2-C4-O5-H15 -38°; S2-C4-C6-C7 85°; C6-C7-C8-C9 138°; hydrogen bond O5-H···O3 2.05 Å, 7.92
4: C1-S2-C4-O5 -69°; S2-C4-O5-H15 -38°; S2-C4-C6-C7 87°; C6-C7-C8-C9 133°; hydrogen bond O5-H···O3 2.05 Å, 7.97

C[S@@](=O)[C@H](O)/C=C/C1CC1:

1: C1-S2-C4-O5 -74°; S2-C4-O5-H15 -33°; S2-C4-C6-C7 113°; C6-C7-C8-C9 145°; hydrogen bond O5-H···O3 1.93 Å, 0.00
2: C1-S2-C4-O5 -73°; S2-C4-O5-H15 -34°; S2-C4-C6-C7 113°; C6-C7-C8-C9 18°; hydrogen bond O5-H···O3 1.96 Å, 4.93
3: C1-S2-C4-O5 -154°; S2-C4-O5-H15 42°; S2-C4-C6-C7 -107°; C6-C7-C8-C9 -86°; hydrogen bond O5-H···O3 2.10 Å, 6.84
4: C1-S2-C4-O5 -71°; S2-C4-O5-H15 -35°; S2-C4-C6-C7 -116°; C6-C7-C8-C9 -39°; hydrogen bond O5-H···O3 1.99 Å, 9.17
5: C1-S2-C4-O5 -161°; S2-C4-O5-H15 46°; S2-C4-C6-C7 103°; C6-C7-C8-C9 -25°; hydrogen bond O5-H···O3 2.20 Å, 12.77

C[S@@](=O)[C@H](O)/C=C\C1CC1:

1: C1-S2-C4-O5 -157°; S2-C4-O5-H15 44°; S2-C4-C6-C7 -106°; C6-C7-C8-C9 -123°; hydrogen bond O5-H···O3 2.14 Å, 0.00
2: C1-S2-C4-O5 -74°; S2-C4-O5-H15 -34°; S2-C4-C6-C7 -103°; C6-C7-C8-C9 54°; hydrogen bond O5-H···O3 1.96 Å, 1.05
3: C1-S2-C4-O5 -77°; S2-C4-O5-H15 -27°; S2-C4-C6-C7 80°; C6-C7-C8-C9 142°; hydrogen bond O5-H···O3 1.89 Å, 1.35
4: C1-S2-C4-O5 -73°; S2-C4-O5-H15 -34°; S2-C4-C6-C7 -103°; C6-C7-C8-C9 -131°; hydrogen bond O5-H···O3 1.97 Å, 1.54
5: C1-S2-C4-O5 -74°; S2-C4-O5-H15 -33°; S2-C4-C6-C7 -86°; C6-C7-C8-C9 -137°; hydrogen bond O5-H···O3 1.96 Å, 1.68

CC(=O)N[C@@H](N)[P@@](c1n[nH]cc1Cl)[C@@H](S)S(=O)(=O)CS(C)(=O)=O:

1: C1-C2-N4-C5 178°; C2-N4-C5-N6 127°; N4-C5-N6-H29 -166°; N4-C5-P7-C8 -57°; C5-P7-C8-N9 19°; hydrogen bond N4-H···N9 2.13 Å, 0.00
2: C1-C2-N4-C5 -180°; C2-N4-C5-N6 138°; N4-C5-N6-H29 157°; N4-C5-P7-C8 61°; C5-P7-C8-N9 83°; hydrogen bond N6-H···O17 2.15 Å, 12.19
3: C1-C2-N4-C5 179°; C2-N4-C5-N6 131°; N4-C5-N6-H29 -64°; N4-C5-P7-C8 -50°; C5-P7-C8-N9 37°; hydrogen bond N4-H···N9 2.08 Å, 24.79
4: C1-C2-N4-C5 -177°; C2-N4-C5-N6 69°; N4-C5-N6-H29 67°; N4-C5-P7-C8 70°; C5-P7-C8-N9 94°, 26.12
5: C1-C2-N4-C5 -175°; C2-N4-C5-N6 156°; N4-C5-N6-H29 -171°; N4-C5-P7-C8 164°; C5-P7-C8-N9 31°, 30.18

CC(=O)N[C@@H](N)[P@@](c1n[nH]cc1Cl)[C@H](S)S(=O)(=O)CS(C)(=O)=O:

1: C1-C2-N4-C5 -180°; C2-N4-C5-N6 140°; N4-C5-N6-H29 176°; N4-C5-P7-C8 -47°; C5-P7-C8-N9 22°; hydrogen bond N4-H···N9 2.13 Å, 0.00
2: C1-C2-N4-C5 -174°; C2-N4-C5-N6 118°; N4-C5-N6-H29 85°; N4-C5-P7-C8 -159°; C5-P7-C8-N9 135°; hydrogen bond N4-H···O17 2.03 Å; hydrogen bond N6-H···O18 2.28 Å, 6.73
3: C1-C2-N4-C5 17°; C2-N4-C5-N6 97°; N4-C5-N6-H29 -68°; N4-C5-P7-C8 -61°; C5-P7-C8-N9 16°; hydrogen bond N4-H···N9 2.22 Å, 7.75
4: C1-C2-N4-C5 -177°; C2-N4-C5-N6 81°; N4-C5-N6-H29 -50°; N4-C5-P7-C8 162°; C5-P7-C8-N9 -110°; hydrogen bond N4-H···O18 1.97 Å, 12.09
5: C1-C2-N4-C5 167°; C2-N4-C5-N6 127°; N4-C5-N6-H29 47°; N4-C5-P7-C8 48°; C5-P7-C8-N9 -117°, 15.44